# Heats of reaction, computed (isolated molecules, 298.15 K, machine-learned potential, ±0.03 eV)

| reaction | type | reaction enthalpy (eV) | Gibbs energy of reaction (eV) |
| --- | --- | --- | --- |
| O=C=CC=COC(F)(F)F + BrBr -> O=C=CC(Br)C(Br)OC(F)(F)F | addition of bromine to the C=C bond | -0.892 | -0.370 |
| O=C=CC=COC(F)(F)F + Cl -> O=C=CCC(Cl)OC(F)(F)F | addition of hydrogen chloride to the C=C bond | -0.472 | 0.005 |
| O=C=CC=COC(F)(F)F + C=CC=C -> O=C=CC1CC=CCC1OC(F)(F)F | Diels-Alder reaction with 1,3-butadiene | -1.674 | -1.018 |
| O=C=CC=COC(F)(F)F + O -> O=C=CC(O)COC(F)(F)F | addition of water to the C=C bond | -0.286 | 0.206 |